Conformers of CC(C)c1cnc(/N=N/c2ccccc2)nn1, calculated (isolated molecules, atoms numbered as in the SMILES, hydrogens last, ±0.4 kJ/mol)

conformer: shape, relative energy (kJ/mol)
1: C1-C2-C4-C5 115°; N6-C7-N8-N9 -136°; N8-N9-C10-C11 0°, 0.0
2: C1-C2-C4-C5 -66°; N6-C7-N8-N9 135°; N8-N9-C10-C11 178°, 1.6
3: C1-C2-C4-C5 -69°; N6-C7-N8-N9 -138°; N8-N9-C10-C11 177°, 1.6